**Calculated reaction thermochemistry (isolated molecules, 298.15 K, ±3 kJ/mol)**

| reaction | type | reaction enthalpy (kJ/mol) | ΔG (kJ/mol) |
| --- | --- | --- | --- |
| C=CCC1CCC(C(F)(F)F)C1=O + water, O ⇌ C=CCC1CCC(C(F)(F)F)C1(O)O | hydration of the carbonyl group | -22 | 29 |
| C=CCC1CCC(C(F)(F)F)C1=O + chlorine, ClCl ⇌ C=CCC1(Cl)CCC(C(F)(F)F)C1=O + hydrogen chloride, Cl | chlorination of a saturated carbon | -125 | -120 |
| C=CCC1CCC(C(F)(F)F)C1=O + 1,3-butadiene, C=CC=C ⇌ O=C1C(CC2CC=CCC2)CCC1C(F)(F)F | Diels-Alder reaction with 1,3-butadiene | -165 | -100 |
| C=CCC1CCC(C(F)(F)F)C1=O + hydroxylamine, NO ⇌ C=CCC1CCC(C(F)(F)F)C1=NO + water, O | oxime formation | -44 | -36 |
| C=CCC1CCC(C(F)(F)F)C1=O + hydrogen, [H][H] ⇌ C=CCC1CCC(C(F)(F)F)C1O | hydrogenation of the C=O bond | -68 | -29 |
| C=CCC1CCC(C(F)(F)F)C1=O + water, O ⇌ O=C1C(CCCO)CCC1C(F)(F)F | addition of water to the C=C bond | -32 | 17 |
| C=CCC1CCC(C(F)(F)F)C1=O + methylamine, CN ⇌ C=CCC1CCC(C(F)(F)F)C1=NC + water, O | imine formation with methylamine | -6 | 1 |
| C=CCC1CCC(C(F)(F)F)C1=O + hydrogen chloride, Cl ⇌ CC(Cl)CC1CCC(C(F)(F)F)C1=O | addition of hydrogen chloride to the C=C bond | -75 | -28 |
| C=CCC1CCC(CC=C)C1=O + methanol, CO ⇌ C=CCC1CCC(CC=C)C1(O)OC | addition of methanol to the carbonyl group | -24 | 33 |
| C=CCC1CCC(CC=C)C1=O + methane, C ⇌ propene, C=CC + C=CCC1CCC(C)C1=O | exchange of groups with methane | 11 | 1 |
| C=CCC1CCC(CC=C)C1=O + bromine, BrBr ⇌ C=CCC1CCC(CC(Br)CBr)C1=O | addition of bromine to the C=C bond | -123 | -72 |
| C=CCC1CCC(CC=C)C1=O + hydrogen cyanide, C#N ⇌ C=CCC1CCC(CC=C)C1(O)C#N | addition of hydrogen cyanide to the carbonyl group | -49 | -2 |
| C=CCC1CCC(CC=C)C1=O + chlorine, ClCl ⇌ C=CCC1CCC(C(Cl)C=C)C1=O + hydrogen chloride, Cl | chlorination of a saturated carbon | -126 | -124 |
| C=CCC1CCC(CC=C)C1=O + hydrogen chloride, Cl ⇌ C=CCC1CCC(CC(C)Cl)C1=O | addition of hydrogen chloride to the C=C bond | -73 | -27 |
| C=CCC1CCC(CC=C)C1=O + water, O ⇌ C=CCC1CCC(CC(C)O)C1=O | addition of water to the C=C bond | -57 | -6 |
| C=CCC1CCC(CC=C)C1=O + chlorine, ClCl ⇌ C=CCC1CCC(Cl)(CC=C)C1=O + hydrogen chloride, Cl | chlorination of a saturated carbon | -127 | -123 |
| C=CCC1CCC(S(C)(=O)=O)C1=O + hydrogen chloride, Cl ⇌ CC(Cl)CC1CCC(S(C)(=O)=O)C1=O | addition of hydrogen chloride to the C=C bond | -73 | -27 |
| C=CCC1CCC(S(C)(=O)=O)C1=O + chlorine, ClCl ⇌ C=CCC1CC(Cl)C(S(C)(=O)=O)C1=O + hydrogen chloride, Cl | chlorination of a saturated carbon | -123 | -120 |
| C=CCC1CCC(S(C)(=O)=O)C1=O + hydrogen bromide, Br ⇌ CS(=O)(=O)C1CCC(CCCBr)C1=O | addition of hydrogen bromide to the C=C bond | -69 | -23 |
| C=CCC1CCC(S(C)(=O)=O)C1=O + methane, C ⇌ propene, C=CC + CC1CCC(S(C)(=O)=O)C1=O | exchange of groups with methane | 11 | 2 |
| C=CCC1CCC(S(C)(=O)=O)C1=O + hydrogen, [H][H] ⇌ C=CCC1CCC(S(C)(=O)=O)C1O | hydrogenation of the C=O bond | -60 | -23 |
| C=CCC1CCC(S(C)(=O)=O)C1=O + hydrogen cyanide, C#N ⇌ C=CCC1CCC(S(C)(=O)=O)C1(O)C#N | addition of hydrogen cyanide to the carbonyl group | -44 | 4 |
| C=CCC1CCC(S(C)(=O)=O)C1=O + bromine, BrBr ⇌ CS(=O)(=O)C1CCC(CC(Br)CBr)C1=O | addition of bromine to the C=C bond | -121 | -69 |
| C=CCC1CCC(S(C)(=O)=O)C1=O + chlorine, ClCl ⇌ C=CCC1(Cl)CCC(S(C)(=O)=O)C1=O + hydrogen chloride, Cl | chlorination of a saturated carbon | -127 | -123 |
| C=CCC1CCC(S)C1=O + water, O ⇌ CC(O)CC1CCC(S)C1=O | addition of water to the C=C bond | -56 | -6 |
| C=CCC1CCC(S)C1=O + methane, C ⇌ ethylene, C=C + CCC1CCC(S)C1=O | exchange of groups with methane | 21 | 18 |
| C=CCC1CCC(S)C1=O + chlorine, ClCl ⇌ C=CCC1C(=O)C(S)CC1Cl + hydrogen chloride, Cl | chlorination of a saturated carbon | -130 | -126 |
| C=CCC1CCC(S)C1=O + water, O ⇌ O=C1C(S)CCC1CCCO | addition of water to the C=C bond | -32 | 19 |
| C=CCC1CCC(S)C1=O + hydrogen chloride, Cl ⇌ CC(Cl)CC1CCC(S)C1=O | addition of hydrogen chloride to the C=C bond | -77 | -29 |
| C=CCC1CCC(S)C1=O + 1,3-butadiene, C=CC=C ⇌ O=C1C(S)CCC1CC1CC=CCC1 | Diels-Alder reaction with 1,3-butadiene | -167 | -102 |
| C=CCC1CCC(S)C1=O + chlorine, ClCl ⇌ C=CCC1CC(Cl)C(S)C1=O + hydrogen chloride, Cl | chlorination of a saturated carbon | -123 | -119 |
| C=CCC1CCC(S)C1=O + hydroxylamine, NO ⇌ C=CCC1CCC(S)C1=NO + water, O | oxime formation | -45 | -37 |
| C=CCC1CCC([SiH3])C1=O + hydrogen chloride, Cl ⇌ CC(Cl)CC1CCC([SiH3])C1=O | addition of hydrogen chloride to the C=C bond | -76 | -30 |
| C=CCC1CCC([SiH3])C1=O + methane, C ⇌ propene, C=CC + CC1CCC([SiH3])C1=O | exchange of groups with methane | 11 | 2 |
| C=CCC1CCC([SiH3])C1=O + hydrogen, [H][H] ⇌ C=CCC1CCC([SiH3])C1O | hydrogenation of the C=O bond | -44 | -7 |
| C=CCC1CCC([SiH3])C1=O + chlorine, ClCl ⇌ C=CCC1CC(Cl)C([SiH3])C1=O + hydrogen chloride, Cl | chlorination of a saturated carbon | -128 | -125 |
| C=CCC1CCC([SiH3])C1=O + hydrogen chloride, Cl ⇌ O=C1C([SiH3])CCC1CCCCl | addition of hydrogen chloride to the C=C bond | -61 | -14 |
| C=CCC1CCC([SiH3])C1=O + water, O ⇌ CC(O)CC1CCC([SiH3])C1=O | addition of water to the C=C bond | -58 | -8 |
| C=CCC1CCC([SiH3])C1=O + chlorine, ClCl ⇌ C=CCC1(Cl)CCC([SiH3])C1=O + hydrogen chloride, Cl | chlorination of a saturated carbon | -129 | -125 |
| C=CCC1CCC([SiH3])C1=O + bromine, BrBr ⇌ O=C1C([SiH3])CCC1CC(Br)CBr | addition of bromine to the C=C bond | -126 | -76 |
| C=CCC1CCC(c2ccncc2)C1=O + nitric acid, O[N+](=O)[O-] ⇌ C=CCC1CCC(c2ccnc([N+](=O)[O-])c2)C1=O + water, O | nitration of the aromatic ring with nitric acid | -124 | -116 |
| C=CCC1CCC(c2ccncc2)C1=O + methylamine, CN ⇌ C=CCC1CCC(c2ccncc2)C1=NC + water, O | imine formation with methylamine | -8 | -3 |
| C=CCC1CCC(c2ccncc2)C1=O + hydrogen bromide, Br ⇌ O=C1C(CCCBr)CCC1c1ccncc1 | addition of hydrogen bromide to the C=C bond | -70 | -21 |
| C=CCC1CCC(c2ccncc2)C1=O + methanol, CO ⇌ C=CCC1CCC(c2ccncc2)C1(O)OC | addition of methanol to the carbonyl group | -29 | 29 |
| C=CCC1CCC(c2ccncc2)C1=O + hydrogen bromide, Br ⇌ CC(Br)CC1CCC(c2ccncc2)C1=O | addition of hydrogen bromide to the C=C bond | -83 | -36 |
| C=CCC1CCC(c2ccncc2)C1=O + hydrogen chloride, Cl ⇌ CC(Cl)CC1CCC(c2ccncc2)C1=O | addition of hydrogen chloride to the C=C bond | -74 | -26 |
| C=CCC1CCC(c2ccncc2)C1=O + chlorine, ClCl ⇌ C=CCC1(Cl)CCC(c2ccncc2)C1=O + hydrogen chloride, Cl | chlorination of a saturated carbon | -129 | -125 |
| C=CCC1CCC(c2ccncc2)C1=O + methane, C ⇌ propene, C=CC + CC1CCC(c2ccncc2)C1=O | exchange of groups with methane | 11 | 2 |
| CC#CC1CCC(C#CC)C1=O + hydroxylamine, NO ⇌ CC#CC1CCC(C#CC)C1=NO + water, O | oxime formation | -40 | -33 |
| CC#CC1CCC(C#CC)C1=O + methanol, CO ⇌ CC#CC1CCC(C#CC)C1(O)OC | addition of methanol to the carbonyl group | -49 | 7 |
| CC#CC1CCC(C#CC)C1=O + chlorine, ClCl ⇌ CC#CC1CC(Cl)C(C#CC)C1=O + hydrogen chloride, Cl | chlorination of a saturated carbon | -126 | -123 |
| CC#CC1CCC(C#CC)C1=O + hydrogen, [H][H] ⇌ CC#CC1CCC(C#CC)C1O | hydrogenation of the C=O bond | -72 | -35 |
| CC#CC1CCC(C#CC)C1=O + chlorine, ClCl ⇌ CC#CC1CCC(Cl)(C#CC)C1=O + hydrogen chloride, Cl | chlorination of a saturated carbon | -113 | -110 |
| CC#CC1CCC(C#CC)C1=O + hydrogen cyanide, C#N ⇌ CC#CC1CCC(C#CC)C1(O)C#N | addition of hydrogen cyanide to the carbonyl group | -57 | -10 |
| CC#CC1CCC(C#CC)C1=O + water, O ⇌ CC#CC1CCC(C#CC)C1(O)O | hydration of the carbonyl group | -32 | 16 |
| CC#CC1CCC(C#CC)C1=O + methane, C ⇌ C#CC1CCC(C#CC)C1=O + ethane, CC | exchange of groups with methane | 30 | 30 |
| CC#CC1CCC(C(N)=O)C1=O + chlorine, ClCl ⇌ CC#CC1C(=O)C(C(N)=O)CC1Cl + hydrogen chloride, Cl | chlorination of a saturated carbon | -124 | -121 |
| CC#CC1CCC(C(N)=O)C1=O + water, O ⇌ CC#CC1CCC(C(N)=O)C1(O)O | hydration of the carbonyl group | -25 | 24 |
| CC#CC1CCC(C(N)=O)C1=O + chlorine, ClCl ⇌ CC#CC1CCC(Cl)(C(N)=O)C1=O + hydrogen chloride, Cl | chlorination of a saturated carbon | -107 | -104 |
| CC#CC1CCC(C(N)=O)C1=O + hydrogen, [H][H] ⇌ CC#CC1CCC(C(N)=O)C1O | hydrogenation of the C=O bond | -63 | -26 |
| CC#CC1CCC(C(N)=O)C1=O + hydroxylamine, NO ⇌ CC#CC1CCC(C(N)=O)C1=NO + water, O | oxime formation | -40 | -32 |
| CC#CC1CCC(C(N)=O)C1=O + water, O ⇌ CC#CC1CCC(C(=O)O)C1=O + ammonia, N | hydrolysis of the C(=O)-N bond | 17 | 18 |
| CC#CC1CCC(C(N)=O)C1=O + hydrogen cyanide, C#N ⇌ CC#CC1CCC(C(N)=O)C1(O)C#N | addition of hydrogen cyanide to the carbonyl group | -49 | -2 |
| CC#CC1CCC(CC(=O)O)C1=O + methanol, CO ⇌ CC#CC1CCC(CC(=O)O)C1(O)OC | addition of methanol to the carbonyl group | -39 | 18 |
| CC#CC1CCC(CC(=O)O)C1=O + hydrogen, [H][H] ⇌ CC=CC1CCC(CC(=O)O)C1=O | hydrogenation of the C#C bond to C=C | -167 | -126 |
| CC#CC1CCC(CC(=O)O)C1=O + methylamine, CN ⇌ CC#CC1CCC(CC(=O)NC)C1=O + water, O | condensation of the acid with methylamine | -28 | -26 |
| CC#CC1CCC(CC(=O)O)C1=O + methanol, CO ⇌ CC#CC1CCC(CC(=O)OC)C1=O + water, O | esterification with methanol | -21 | -16 |
| CC#CC1CCC(CC(=O)O)C1=O + water, O ⇌ CC#CC1CCC(CC(=O)O)C1(O)O | hydration of the carbonyl group | -34 | 17 |
| CC#CC1CCC(CC(=O)O)C1=O + chlorine, ClCl ⇌ CC#CC1CCC(C(Cl)C(=O)O)C1=O + hydrogen chloride, Cl | chlorination of a saturated carbon | -99 | -97 |
| CC#CC1CCC(CC(=O)O)C1=O + chlorine, ClCl ⇌ CC#CC1CC(Cl)C(CC(=O)O)C1=O + hydrogen chloride, Cl | chlorination of a saturated carbon | -128 | -126 |
| CC#CC1CCC(CC(=O)O)C1=O + methane, C ⇌ CC#CC1CCC(C)C1=O + acetic acid, CC(=O)O | exchange of groups with methane | 15 | 1 |
| CC(=O)CC1CCC(Br)C1=O + methanol, CO ⇌ COC(C)(O)CC1CCC(Br)C1=O | addition of methanol to the carbonyl group | -34 | 27 |
| CC(=O)CC1CCC(Br)C1=O + methane, C ⇌ acetaldehyde, CC=O + CCC1CCC(Br)C1=O | exchange of groups with methane | 46 | 37 |
| CC(=O)CC1CCC(Br)C1=O ⇌ CC(=O)CC1CC=CC1=O + hydrogen bromide, Br | loss of hydrogen bromide | 45 | -4 |
| CC(=O)CC1CCC(Br)C1=O + water, O ⇌ CC(=O)CC1CCC(Br)C1(O)O | hydration of the carbonyl group | -36 | 14 |
| CC(=O)CC1CCC(Br)C1=O + ammonia, N ⇌ CC(=O)CC1CCC(N)C1=O + hydrogen bromide, Br | exchange of bromine for amino | 10 | 11 |
| CC(=O)CC1CCC(Br)C1=O + methylamine, CN ⇌ CN=C(C)CC1CCC(Br)C1=O + water, O | imine formation with methylamine | -2 | 3 |
| CC(=O)CC1CCC(Br)C1=O + hydrogen cyanide, C#N ⇌ CC(=O)CC1CCC(Br)C1(O)C#N | addition of hydrogen cyanide to the carbonyl group | -49 | 0 |
| CC(=O)CC1CCC(Br)C1=O + hydroxylamine, NO ⇌ CC(=O)CC1CCC(Br)C1=NO + water, O | oxime formation | -45 | -39 |
| CC(=O)CC1CCC(CCl)C1=O + hydrogen cyanide, C#N ⇌ CC(O)(C#N)CC1CCC(CCl)C1=O | addition of hydrogen cyanide to the carbonyl group | -39 | 13 |
| CC(=O)CC1CCC(CCl)C1=O + hydrogen, [H][H] ⇌ CC(=O)CC1CCC(CCl)C1O | hydrogenation of the C=O bond | -55 | -18 |
| CC(=O)CC1CCC(CCl)C1=O + methanol, CO ⇌ COC(C)(O)CC1CCC(CCl)C1=O | addition of methanol to the carbonyl group | -25 | 33 |
| CC(=O)CC1CCC(CCl)C1=O + methylamine, CN ⇌ CN=C1C(CCl)CCC1CC(C)=O + water, O | imine formation with methylamine | -2 | 5 |
| CC(=O)CC1CCC(CCl)C1=O + water, O ⇌ CC(=O)CC1CCC(CO)C1=O + hydrogen chloride, Cl | exchange of chlorine for hydroxyl | 21 | 23 |
| CC(=O)CC1CCC(CCl)C1=O + methylamine, CN ⇌ CN=C(C)CC1CCC(CCl)C1=O + water, O | imine formation with methylamine | -1 | 4 |
| CC(=O)CC1CCC(CCl)C1=O + hydrogen cyanide, C#N ⇌ CC(=O)CC1CCC(CCl)C1(O)C#N | addition of hydrogen cyanide to the carbonyl group | -50 | 0 |
| CC(=O)CC1CCC(CCl)C1=O + chlorine, ClCl ⇌ CC(=O)CC1CCC(Cl)(CCl)C1=O + hydrogen chloride, Cl | chlorination of a saturated carbon | -121 | -118 |
| CC(=O)CC1CCC(Cc2ccccc2)C1=O + hydroxylamine, NO ⇌ CC(=O)CC1CCC(Cc2ccccc2)C1=NO + water, O | oxime formation | -35 | -28 |
| CC(=O)CC1CCC(Cc2ccccc2)C1=O + methylamine, CN ⇌ CN=C(C)CC1CCC(Cc2ccccc2)C1=O + water, O | imine formation with methylamine | 8 | 14 |
| CC(=O)CC1CCC(Cc2ccccc2)C1=O + water, O ⇌ CC(O)(O)CC1CCC(Cc2ccccc2)C1=O | hydration of the carbonyl group | -28 | 26 |
| CC(=O)CC1CCC(Cc2ccccc2)C1=O + hydrogen, [H][H] ⇌ CC(O)CC1CCC(Cc2ccccc2)C1=O | hydrogenation of the C=O bond | -55 | -16 |
| CC(=O)CC1CCC(Cc2ccccc2)C1=O + methane, C ⇌ acetone, CC(C)=O + CC1CCC(Cc2ccccc2)C1=O | exchange of groups with methane | 17 | 5 |
| CC(=O)CC1CCC(Cc2ccccc2)C1=O + nitric acid, O[N+](=O)[O-] ⇌ CC(=O)CC1CCC(Cc2ccc([N+](=O)[O-])cc2)C1=O + water, O | nitration of the aromatic ring with nitric acid | -131 | -124 |
| CC(=O)CC1CCC(Cc2ccccc2)C1=O + hydrogen cyanide, C#N ⇌ CC(=O)CC1CCC(Cc2ccccc2)C1(O)C#N | addition of hydrogen cyanide to the carbonyl group | -51 | -3 |
| CC(=O)CC1CCC(Cc2ccccc2)C1=O + hydroxylamine, NO ⇌ CC(CC1CCC(Cc2ccccc2)C1=O)=NO + water, O | oxime formation | -39 | -31 |